Proton affinities (calculated, gas phase, 298.15 K, machine-learned potential, ±2 kJ/mol):

CCN1CCCCC1=O

ion formed: atom, proton affinity (kJ/mol)
CCN1CCCCC1=[OH+]: O, 935.4

CC(=O)NC(C)CCN

CC(=O)NC(C)CC[NH3+]: N, 993.3
CC(=[OH+])NC(C)CCN: O, 943.2

N#CC(Cl)CC1CC1

[NH+]#CC(Cl)CC1CC1: N, 779.1